Reaction energies (computed, gas phase, 298.15 K, machine-learned potential, ±0.03 eV):

| reaction | type | heat of reaction (eV) | Gibbs energy of reaction (eV) |
| --- | --- | --- | --- |
| C#Cc1nc(C)co1 + hydrogen cyanide, C#N ⇌ C#Cc1nc(C#N)co1 + methane, C | reverse of the exchange of groups with methane | -0.130 | -0.104 |
| C#Cc1nc(C(N)=O)co1 ⇌ C#Cc1nc(C#N)co1 + water, O | reverse of the addition of water to the C≡N bond | 1.053 | 0.568 |
| acetylene, C#C + Cc1nc(C#N)co1 ⇌ C#Cc1nc(C#N)co1 + methane, C | reverse of the exchange of groups with methane | 0.008 | 0.023 |
| C=Cc1nc(C#N)co1 ⇌ C#Cc1nc(C#N)co1 + hydrogen, [H][H] | reverse of the hydrogenation of the C#C bond to C=C | 2.069 | 1.681 |
| C#Cc1nc(C(=O)O)c(Cl)o1 + hydrogen chloride, Cl ⇌ C#Cc1nc(C(=O)O)co1 + chlorine, ClCl | reverse of the chlorination of the aromatic ring | 1.033 | 1.012 |
| C=Cc1nc(C(=O)O)co1 ⇌ C#Cc1nc(C(=O)O)co1 + hydrogen, [H][H] | reverse of the hydrogenation of the C#C bond to C=C | 2.058 | 1.668 |
| C#Cc1ncco1 + carbon dioxide, O=C=O ⇌ C#Cc1nc(C(=O)O)co1 | reverse of the loss of carbon dioxide | 0.263 | 0.727 |
| acetylene, C#C + Cc1nc(C(=O)O)co1 ⇌ C#Cc1nc(C(=O)O)co1 + methane, C | reverse of the exchange of groups with methane | -0.009 | 0.007 |